**Conformers (computed, isolated molecules, atoms numbered as in the SMILES, hydrogens last, machine-learned potential, ±0.4 kJ/mol)**

**CCC(=O)CC(=O)C(N)=O**

conformer: shape, energy above the lowest (kJ/mol)
1: C1-C2-C3-O4 -3°; C2-C3-C5-C6 142°; C3-C5-C6-O7 121°; C5-C6-C8-N9 176°; C6-C8-N9-H18 -178°, 0.0
2: C1-C2-C3-O4 -99°; C2-C3-C5-C6 -156°; C3-C5-C6-O7 -115°; C5-C6-C8-N9 -172°; C6-C8-N9-H18 1°, 4.5
3: C1-C2-C3-O4 -124°; C2-C3-C5-C6 147°; C3-C5-C6-O7 118°; C5-C6-C8-N9 176°; C6-C8-N9-H18 -3°, 5.4
4: C1-C2-C3-O4 -5°; C2-C3-C5-C6 -78°; C3-C5-C6-O7 2°; C5-C6-C8-N9 178°; C6-C8-N9-H18 -179°, 7.2

**CCC(=O)CC(=O)C1CC1**

1: C1-C2-C3-O4 -6°; C2-C3-C5-C6 -86°; C3-C5-C6-O7 107°; C5-C6-C8-C9 -146°, 0.0
2: C1-C2-C3-O4 5°; C2-C3-C5-C6 87°; C3-C5-C6-O7 -104°; C5-C6-C8-C9 -151°, 0.0
3: C1-C2-C3-O4 -117°; C2-C3-C5-C6 -99°; C3-C5-C6-O7 118°; C5-C6-C8-C9 -145°, 4.2

**CCC(=O)CC(=O)C=O**

1: C1-C2-C3-O4 -5°; C2-C3-C5-C6 165°; C3-C5-C6-O7 117°; C5-C6-C8-O9 -13°, 0.0
2: C1-C2-C3-O4 -95°; C2-C3-C5-C6 -161°; C3-C5-C6-O7 -118°; C5-C6-C8-O9 13°, 3.8
3: C1-C2-C3-O4 129°; C2-C3-C5-C6 -165°; C3-C5-C6-O7 -116°; C5-C6-C8-O9 13°, 5.1
4: C1-C2-C3-O4 -5°; C2-C3-C5-C6 -79°; C3-C5-C6-O7 6°; C5-C6-C8-O9 -3°, 5.7

**CCC(=O)CC(=O)CC(C)=O**

1: C1-C2-C3-O4 -7°; C2-C3-C5-C6 -106°; C3-C5-C6-O7 144°; C5-C6-C8-C9 77°; C6-C8-C9-C10 -165°, 0.0
2: C1-C2-C3-O4 5°; C2-C3-C5-C6 -165°; C3-C5-C6-O7 -107°; C5-C6-C8-C9 -35°; C6-C8-C9-C10 -109°, 1.6
3: C1-C2-C3-O4 5°; C2-C3-C5-C6 -161°; C3-C5-C6-O7 133°; C5-C6-C8-C9 -33°; C6-C8-C9-C10 153°, 2.3
4: C1-C2-C3-O4 2°; C2-C3-C5-C6 105°; C3-C5-C6-O7 -99°; C5-C6-C8-C9 73°; C6-C8-C9-C10 175°, 4.3
5: C1-C2-C3-O4 -6°; C2-C3-C5-C6 160°; C3-C5-C6-O7 -118°; C5-C6-C8-C9 62°; C6-C8-C9-C10 169°, 5.2

**CCC(=O)CC(=O)CN**

1: C1-C2-C3-O4 -4°; C2-C3-C5-C6 -92°; C3-C5-C6-O7 85°; C5-C6-C8-N9 173°; C6-C8-N9-H19 49°, 0.0
2: C1-C2-C3-O4 7°; C2-C3-C5-C6 -160°; C3-C5-C6-O7 99°; C5-C6-C8-N9 174°; C6-C8-N9-H19 45°, 3.4
3: C1-C2-C3-O4 -2°; C2-C3-C5-C6 -83°; C3-C5-C6-O7 27°; C5-C6-C8-N9 -174°; C6-C8-N9-H19 61°, 4.4
4: C1-C2-C3-O4 -110°; C2-C3-C5-C6 -109°; C3-C5-C6-O7 97°; C5-C6-C8-N9 173°; C6-C8-N9-H19 46°, 5.4

**CCC(=O)CC(=O)c1ccncc1**

1: C1-C2-C3-O4 -9°; C2-C3-C5-C6 -80°; C3-C5-C6-O7 92°; C5-C6-C8-C9 -168°, 0.0
2: C1-C2-C3-O4 70°; C2-C3-C5-C6 59°; C3-C5-C6-O7 -98°; C5-C6-C8-C9 172°, 4.6
3: C1-C2-C3-O4 -98°; C2-C3-C5-C6 77°; C3-C5-C6-O7 -93°; C5-C6-C8-C9 168°, 4.7